# Calculated bond dissociation enthalpies (gas phase, 298.15 K, some bonds left out, machine-learned potential, ±0.02 eV)

## CC(=O)NCC(N)(O)S

| bond | radicals formed | bond dissociation enthalpy (eV) |
| --- | --- | --- |
| C-C | methyl radical ([CH3]) + NC(O)(S)CN[C]=O | 3.931 |
| C-N | acetyl radical (C[C]=O) + [NH]CC(N)(O)S | 4.247 |
| C-N | CC([NH])=O + [CH2]C(N)(O)S | 4.286 |
| C-C | [CH2]NC(C)=O + N[C](O)S | 3.484 |
| C-N | CC(=O)NC[C](O)S + amino radical ([NH2]) | 3.692 |
| C-O | CC(=O)NC[C](N)S + hydroxyl radical ([OH]) | 3.984 |
| C-S | CC(=O)NC[C](N)O + sulfanyl radical ([SH]) | 3.023 |
| C-H | [CH2]C(=O)NCC(N)(O)S + hydrogen atom ([H]) | 4.272 |
| N-H | CC(=O)[N]CC(N)(O)S + hydrogen atom ([H]) | 4.790 |
| C-H | CC(=O)N[CH]C(N)(O)S + hydrogen atom ([H]) | 4.146 |
| N-H | CC(=O)NCC([NH])(O)S + hydrogen atom ([H]) | 4.335 |
| S-H | CC(=O)NCC(N)(O)[S] + hydrogen atom ([H]) | 3.811 |

## NNC(=S)NF

| bond | radicals formed | bond dissociation enthalpy (eV) |
| --- | --- | --- |
| N-N | amino radical ([NH2]) + [NH]C(=S)NF | 2.872 |
| C-N | NN[C]=S + [NH]F | 3.337 |
| F-N | [NH]C(=S)NN + fluorine atom ([F]) | 2.624 |
| N-H | [NH]NC(=S)NF + hydrogen atom ([H]) | 3.701 |
| N-H | N[N]C(=S)NF + hydrogen atom ([H]) | 3.559 |
| N-H | NNC(=S)[N]F + hydrogen atom ([H]) | 3.771 |

## CC(=O)NCC(O)CCc1ccccc1

| bond | radicals formed | bond dissociation enthalpy (eV) |
| --- | --- | --- |
| C-C | methyl radical ([CH3]) + O=[C]NCC(O)CCc1ccccc1 | 3.917 |
| C-N | acetyl radical (C[C]=O) + [NH]CC(O)CCc1ccccc1 | 4.232 |
| C-N | CC([NH])=O + [CH2]C(O)CCc1ccccc1 | 4.321 |
| C-C | [CH2]NC(C)=O + O[CH]CCc1ccccc1 | 3.642 |
| C-O | CC(=O)NC[CH]CCc1ccccc1 + hydroxyl radical ([OH]) | 4.210 |
| C-C | CC(=O)NC[CH]O + [CH2]Cc1ccccc1 | 3.760 |
| C-C | [CH2]C(O)CNC(C)=O + benzyl radical ([CH2]c1ccccc1) | 3.483 |
| C-C | [CH2]CC(O)CNC(C)=O + phenyl radical ([c]1ccccc1) | 4.545 |
| C-H | [CH2]C(=O)NCC(O)CCc1ccccc1 + hydrogen atom ([H]) | 4.385 |
| N-H | CC(=O)[N]CC(O)CCc1ccccc1 + hydrogen atom ([H]) | 4.718 |
| C-H | CC(=O)N[CH]C(O)CCc1ccccc1 + hydrogen atom ([H]) | 4.223 |
| C-H | CC(=O)NC[C](O)CCc1ccccc1 + hydrogen atom ([H]) | 3.904 |
| O-H | CC(=O)NCC([O])CCc1ccccc1 + hydrogen atom ([H]) | 4.657 |
| C-H | CC(=O)NCC(O)[CH]Cc1ccccc1 + hydrogen atom ([H]) | 4.313 |
| C-H | CC(=O)NCC(O)C[CH]c1ccccc1 + hydrogen atom ([H]) | 3.799 |
| C-H | CC(=O)NCC(O)CCc1[c]cccc1 + hydrogen atom ([H]) | 4.941 |
| C-H | CC(=O)NCC(O)CCc1c[c]ccc1 + hydrogen atom ([H]) | 4.923 |
| C-H | CC(=O)NCC(O)CCc1cc[c]cc1 + hydrogen atom ([H]) | 4.942 |

## CN(C)C(C)(C)CCN

| bond | radicals formed | bond dissociation enthalpy (eV) |
| --- | --- | --- |
| C-N | methyl radical ([CH3]) + C[N]C(C)(C)CCN | 3.293 |
| C-N | C[N]C + C[C](C)CCN | 3.242 |
| C-C | C[C](CCN)N(C)C + methyl radical ([CH3]) | 3.484 |
| C-C | C[C](C)N(C)C + [CH2]CN | 3.477 |
| C-C | [CH2]C(C)(C)N(C)C + [CH2]N | 3.552 |
| C-N | [CH2]CC(C)(C)N(C)C + amino radical ([NH2]) | 3.702 |
| C-H | [CH2]N(C)C(C)(C)CCN + hydrogen atom ([H]) | 3.973 |
| C-H | [CH2]C(C)(CCN)N(C)C + hydrogen atom ([H]) | 4.404 |
| C-H | CN(C)C(C)(C)[CH]CN + hydrogen atom ([H]) | 4.307 |
| C-H | CN(C)C(C)(C)C[CH]N + hydrogen atom ([H]) | 3.905 |
| N-H | CN(C)C(C)(C)CC[NH] + hydrogen atom ([H]) | 4.356 |

## CC(=O)CSCCO

| bond | radicals formed | bond dissociation enthalpy (eV) |
| --- | --- | --- |
| C-C | methyl radical ([CH3]) + O=[C]CSCCO | 3.741 |
| C-C | acetyl radical (C[C]=O) + [CH2]SCCO | 3.345 |
| C-S | [CH2]C(C)=O + OCC[S] | 3.001 |
| C-S | CC(=O)C[S] + [CH2]CO | 3.371 |
| C-C | [CH2]SCC(C)=O + [CH2]O | 3.560 |
| C-O | [CH2]CSCC(C)=O + hydroxyl radical ([OH]) | 4.118 |
| C-H | [CH2]C(=O)CSCCO + hydrogen atom ([H]) | 4.159 |
| C-H | CC(=O)[CH]SCCO + hydrogen atom ([H]) | 3.792 |
| C-H | CC(=O)CS[CH]CO + hydrogen atom ([H]) | 4.091 |
| C-H | CC(=O)CSC[CH]O + hydrogen atom ([H]) | 3.934 |
| O-H | CC(=O)CSCC[O] + hydrogen atom ([H]) | 4.656 |

## CNC(CO)OC(=O)n1cc(C(C)=O)nc1C#N

| bond | radicals formed | bond dissociation enthalpy (eV) |
| --- | --- | --- |
| C-N | methyl radical ([CH3]) + CC(=O)c1cn(C(=O)OC([NH])CO)c(C#N)n1 | 3.868 |
| C-N | C[NH] + CC(=O)c1cn(C(=O)O[CH]CO)c(C#N)n1 | 4.030 |
| C-C | CN[CH]OC(=O)n1cc(C(C)=O)nc1C#N + [CH2]O | 3.896 |
| C-O | [CH2]C(NC)OC(=O)n1cc(C(C)=O)nc1C#N + hydroxyl radical ([OH]) | 4.286 |
| C-O | CN[CH]CO + CC(=O)c1cn(C([O])=O)c(C#N)n1 | 4.190 |
| C-O | CNC([O])CO + CC(=O)c1cn([C]=O)c(C#N)n1 | 4.643 |
| C-N | CNC(CO)O[C]=O + CC(=O)C1=C[N]C(C#N)=N1 | 3.873 |
| C-C | CNC(CO)OC(=O)n1c[c]nc1C#N + acetyl radical (C[C]=O) | 4.541 |
| C-C | CNC(CO)OC(=O)n1cc([C]=O)nc1C#N + methyl radical ([CH3]) | 3.861 |
| C-C | CNC(CO)OC(=O)n1[c]nc(C(C)=O)c1 + [C]#N | 5.866 |
| C-H | [CH2]NC(CO)OC(=O)n1cc(C(C)=O)nc1C#N + hydrogen atom ([H]) | 4.073 |
| N-H | C[N]C(CO)OC(=O)n1cc(C(C)=O)nc1C#N + hydrogen atom ([H]) | 4.391 |
| C-H | CN[C](CO)OC(=O)n1cc(C(C)=O)nc1C#N + hydrogen atom ([H]) | 4.377 |
| C-H | CNC([CH]O)OC(=O)n1cc(C(C)=O)nc1C#N + hydrogen atom ([H]) | 4.236 |
| O-H | CNC(C[O])OC(=O)n1cc(C(C)=O)nc1C#N + hydrogen atom ([H]) | 4.791 |
| C-H | CNC(CO)OC(=O)n1[c]c(C(C)=O)nc1C#N + hydrogen atom ([H]) | 5.360 |
| C-H | [CH2]C(=O)c1cn(C(=O)OC(CO)NC)c(C#N)n1 + hydrogen atom ([H]) | 4.146 |